Computed enthalpies of isomers (gas phase, 298.15 K)

C11H15NS (±0.6 kcal/mol)

isomer: relative enthalpy (kcal/mol)
- CSCNc1cccc(C2CC2)c1: 29.0
- CSCN(C)/C=C/c1ccccc1: 23.4
- CS[C@H]1CC[C@@H]1c1ccc(N)cc1: 18.2
- CC(C)CC(=S)c1ccc(N)cc1: 5.4
- Nc1ccc([C@H]2CC[C@@H](S)C2)cc1: 0.0

C5H8ClNO (±0.4 kcal/mol)

- C=CC/C(CCl)=N\O: 63.5
- CC(=O)C[C@H]1C[N@]1Cl: 63.0
- CO/C=C\C=N\CCl: 48.7
- C=C[C@H](CCl)OC=N: 38.8
- C=CCC(=N)OCCl: 36.0
- COC[C@H](C#N)CCl: 33.6
- N/C=C\[C@H](C=O)CCl: 31.0
- NCC(=O)/C=C/CCl: 31.0
- N#C[C@H](CCl)CCO: 23.1
- CC(=O)NC/C=C\Cl: 18.1
- C=C[C@H](Cl)CC(N)=O: 13.1
- O=C1CC[C@H](CCl)N1: 0.0

C7H13F2N (±0.2 kcal/mol)

- NC[C@H]1CC[C@H](C(F)F)C1: 0.1
- NC[C@H]1CC[C@@H](C(F)F)C1: 0.0

C7H10F3N (±0.2 kcal/mol)

- NC/C=C(/C1CC1)C(F)(F)F: 1.0
- NC/C=C(\C1CC1)C(F)(F)F: 0.0

C10H7N3 (±0.6 kcal/mol)

- c1ccc2c(c1)ccc1nn[nH]c12: 21.5
- C=Cc1nc2ccc(C#N)cc2[nH]1: 16.6
- c1ccc2nc3[nH]ccc3nc2c1: 6.3
- c1ccc2nc3nc[nH]c3cc2c1: 2.2
- c1cc2ccc3nc[nH]c3c2cn1: 0.7
- c1ccc2c(c1)ncc1[nH]cnc12: 0.0

C12H14O3S (±0.3 kcal/mol)

- C=C[C@H](O/C=C/c1ccccc1)S(C)(=O)=O: 0.7
- C=C[C@H](O/C=C\c1ccccc1)S(C)(=O)=O: 0.0